Calculated conformers (isolated molecules, atoms numbered as in the SMILES, hydrogens last, machine-learned potential, ±0.1 kcal/mol):

**CC(C)c1ccsn1**

| conformer | shape | energy above the lowest (kcal/mol) |
| --- | --- | --- |
| 1 | C1-C2-C4-C5 -62° | 0.00 |
| 2 | C1-C2-C4-C5 -118° | 0.01 |

**Clc1ccc(CCCC2CCC2)cc1**

| conformer | shape | energy above the lowest (kcal/mol) |
| --- | --- | --- |
| 1 | C4-C5-C6-C7 -103°; C5-C6-C7-C8 63°; C6-C7-C8-C9 -179°; C7-C8-C9-C10 173° | 0.00 |
| 2 | C4-C5-C6-C7 -73°; C5-C6-C7-C8 -63°; C6-C7-C8-C9 -177°; C7-C8-C9-C10 171° | 0.10 |
| 3 | C4-C5-C6-C7 88°; C5-C6-C7-C8 -179°; C6-C7-C8-C9 -179°; C7-C8-C9-C10 173° | 0.13 |
| 4 | C4-C5-C6-C7 108°; C5-C6-C7-C8 -61°; C6-C7-C8-C9 -65°; C7-C8-C9-C10 -168° | 0.30 |

**COC(=O)/C=N/C(=O)CSC**

| conformer | shape | energy above the lowest (kcal/mol) |
| --- | --- | --- |
| 1 | C1-O2-C3-O4 0°; O2-C3-C5-N6 -4°; C5-N6-C7-O8 80°; N6-C7-C9-S10 86°; C7-C9-S10-C11 69° | 0.00 |
| 2 | C1-O2-C3-O4 0°; O2-C3-C5-N6 174°; C5-N6-C7-O8 79°; N6-C7-C9-S10 86°; C7-C9-S10-C11 69° | 0.52 |
| 3 | C1-O2-C3-O4 1°; O2-C3-C5-N6 1°; C5-N6-C7-O8 -52°; N6-C7-C9-S10 74°; C7-C9-S10-C11 -85° | 1.95 |
| 4 | C1-O2-C3-O4 0°; O2-C3-C5-N6 1°; C5-N6-C7-O8 -58°; N6-C7-C9-S10 -169°; C7-C9-S10-C11 -70° | 2.25 |

**COC[C@@H]1COC1=O**

| conformer | shape | energy above the lowest (kcal/mol) |
| --- | --- | --- |
| 1 | C1-O2-C3-C4 174°; O2-C3-C4-C5 42° | 0.00 |
| 2 | C1-O2-C3-C4 -179°; O2-C3-C4-C5 -73° | 0.19 |
| 3 | C1-O2-C3-C4 106°; O2-C3-C4-C5 45° | 0.98 |
| 4 | C1-O2-C3-C4 -78°; O2-C3-C4-C5 -72° | 1.50 |
| 5 | C1-O2-C3-C4 -74°; O2-C3-C4-C5 -171° | 1.97 |